## Bond dissociation enthalpies, computed (gas phase, 298.15 K, some bonds left out, from a machine-learned potential, ±2 kJ/mol)

### CCc1cc(C(C)C)on1

bond  radicals formed              bond dissociation enthalpy (kJ/mol)
C-H   CCc1[c]c(C(C)C)on1 + [H]     504.7
C-C   CCc1c[c]on1 + C[CH]C         459.1
C-C   [CH2]C + CC(C)c1c[c]no1      454.0
C-H   [CH2]C(C)c1cc(CC)no1 + [H]   429.3
C-H   [CH2]Cc1cc(C(C)C)on1 + [H]   425.8
C-H   C[CH]c1cc(C(C)C)on1 + [H]    376.1
C-H   CCc1cc([C](C)C)on1 + [H]     355.0
C-C   [CH3] + [CH2]c1cc(C(C)C)on1  338.5
C-C   C[CH]c1cc(CC)no1 + [CH3]     319.9

### CC(=O)OC1CC(C)CCC1=O

bond  radicals formed                   bond dissociation enthalpy (kJ/mol)
C-H   [CH2]C1CCC(=O)C(OC(C)=O)C1 + [H]  427.3
C-H   CC(=O)OC1[CH]C(C)CCC1=O + [H]     418.8
C-H   CC(=O)OC1CC(C)[CH]CC1=O + [H]     415.2
C-O   C[C]=O + CC1CCC(=O)C([O])C1       413.8
C-H   [CH2]C(=O)OC1CC(C)CCC1=O + [H]    413.3
C-H   C[C]1CCC(=O)C(OC(C)=O)C1 + [H]    408.3
C-C   [CH3] + CC1CCC(=O)C(O[C]=O)C1     399.6
C-H   CC(=O)OC1CC(C)C[CH]C1=O + [H]     388.7
C-H   CC(=O)O[C]1CC(C)CCC1=O + [H]      376.5
C-C   CC(=O)OC1C[CH]CCC1=O + [CH3]      374.8
C-O   CC([O])=O + CC1C[CH]C(=O)CC1      338.5

### COc1cccc(Br)n1

bond  radicals formed           bond dissociation enthalpy (kJ/mol)
C-H   COc1cc[c]c(Br)n1 + [H]    484.3
C-H   COc1[c]ccc(Br)n1 + [H]    483.4
C-H   COc1c[c]cc(Br)n1 + [H]    471.3
C-O   C[O] + Brc1ccc[c]n1       442.0
C-H   [CH2]Oc1cccc(Br)n1 + [H]  413.2
C-Br  COc1ccc[c]n1 + [Br]       327.6
C-O   [CH3] + [O]c1cccc(Br)n1   307.0

### N#CC(C#N)NC(=O)c1ccccc1

bond  radicals formed                  bond dissociation enthalpy (kJ/mol)
C-H   N#CC(C#N)NC(=O)c1c[c]ccc1 + [H]  474.0
C-H   N#CC(C#N)NC(=O)c1cc[c]cc1 + [H]  473.5
C-H   N#CC(C#N)NC(=O)c1[c]cccc1 + [H]  464.3
N-H   N#CC(C#N)[N]C(=O)c1ccccc1 + [H]  456.2
C-C   N#CC(C#N)N[C]=O + [c]1ccccc1     436.0
C-N   N#CC([NH])C#N + O=[C]c1ccccc1    408.8
C-C   [C]#N + N#C[CH]NC(=O)c1ccccc1    393.7
C-H   N#C[C](C#N)NC(=O)c1ccccc1 + [H]  338.5
C-N   N#C[CH]C#N + [NH]C(=O)c1ccccc1   318.4

### Cc1cc(Br)cc(CO)n1

bond  radicals formed              bond dissociation enthalpy (kJ/mol)
C-H   Cc1cc(Br)[c]c(CO)n1 + [H]    481.0
C-H   Cc1[c]c(Br)cc(CO)n1 + [H]    480.9
O-H   Cc1cc(Br)cc(C[O])n1 + [H]    445.4
C-C   [CH3] + OCc1cc(Br)c[c]n1     425.6
C-C   Cc1cc(Br)c[c]n1 + [CH2]O     408.1
C-H   [CH2]c1cc(Br)cc(CO)n1 + [H]  380.9
C-O   [CH2]c1cc(Br)cc(C)n1 + [OH]  354.5
C-Br  Cc1c[c]cc(CO)n1 + [Br]       340.3

### CC(=O)OC(CN)C(N)=O

bond  radicals formed                bond dissociation enthalpy (kJ/mol)
N-H   CC(=O)OC(CN)C([NH])=O + [H]    476.1
C-N   CC(=O)OC([C]=O)CN + [NH2]      421.9
N-H   CC(=O)OC(C[NH])C(N)=O + [H]    421.3
C-H   [CH2]C(=O)OC(CN)C(N)=O + [H]   412.4
C-O   C[C]=O + NCC([O])C(N)=O        409.3
C-C   [CH3] + NCC(O[C]=O)C(N)=O      401.3
C-H   CC(=O)O[C](CN)C(N)=O + [H]     394.8
C-H   CC(=O)OC([CH]N)C(N)=O + [H]    383.2
C-N   [CH2]C(OC(C)=O)C(N)=O + [NH2]  368.2
C-C   CC(=O)O[CH]CN + N[C]=O         366.5
C-O   CC([O])=O + NC[CH]C(N)=O       351.6
C-C   CC(=O)O[CH]C(N)=O + [CH2]N     325.8